**Computed interaction energies (isolated molecules, molecules kept rigid in the shapes that they have in contact, zero with the same shapes far apart, ±0.4 kJ/mol)**

C=CN(C)C and toluene (Cc1ccccc1), C···C

distance (Å)  energy (kJ/mol)
3.38          -6.8
3.58          -12.4
3.78          -13.7
3.98          -12.9
4.18          -11.4
4.48          -8.9
4.78          -6.7
5.28          -4.1
5.78          -2.6
6.78          -1.1
7.78          -0.6
9.78          -0.2

ClCC[C@@H]1CO1 and trimethylamine (CN(C)C), O···C

distance (Å)  energy (kJ/mol)
2.97          -9.7
3.17          -17.2
3.37          -18.9
3.57          -17.9
3.77          -15.8
4.07          -12.4
4.37          -9.5
4.87          -5.9
5.37          -3.8
6.37          -1.8
7.37          -1.0
9.37          -0.4

Brc1ccco1 and hydrogen bromide (Br), Br···Br

distance (Å)  energy (kJ/mol)
4.09          -8.0
4.29          -12.2
4.49          -13.2
4.69          -12.7
4.89          -11.5
5.19          -9.3
5.49          -7.2
5.99          -4.6
6.49          -2.8
7.49          -1.0
8.49          -0.4
10.49         0.0

CSCC#CN and hydrogen sulfide (S), S···S

distance (Å)  energy (kJ/mol)
3.60          -18.3
3.80          -22.9
4.00          -24.0
4.20          -23.3
4.40          -21.7
4.70          -18.5
5.00          -15.1
5.50          -10.0
6.00          -6.0
7.00          -1.6
8.00          -0.2
10.00         0.1